Deprotonation enthalpies, computed (isolated molecules, 298.15 K, ±0.02 eV)

CCOC(C(CC)c1cc[nH]c1)C(c1cccnn1)[Si](C)(C)C

{"ion_formed": "CCOC(C(CC)c1cc[n-]c1)C(c1cccnn1)[Si](C)(C)C", "atom": "N", "deprotonation_enthalpy_ev": 15.077}

CC(=O)OCNS(=O)(=O)CF

{"ion_formed": "CC(=O)OC[N-]S(=O)(=O)CF", "atom": "N", "deprotonation_enthalpy_ev": 14.452}
{"ion_formed": "[CH2-]C(=O)OCNS(=O)(=O)CF", "atom": "C", "deprotonation_enthalpy_ev": 15.441}
{"ion_formed": "CC(=O)OCNS(=O)(=O)[CH-]F", "atom": "C", "deprotonation_enthalpy_ev": 15.725}

NC1COCNC1NO

{"ion_formed": "NC1COCNC1N[O-]", "atom": "O", "deprotonation_enthalpy_ev": 15.872}
{"ion_formed": "NC1COC[N-]C1NO", "atom": "N", "deprotonation_enthalpy_ev": 15.877}
{"ion_formed": "NC1COCNC1[N-]O", "atom": "N", "deprotonation_enthalpy_ev": 16.260}
{"ion_formed": "[NH-]C1COCNC1NO", "atom": "N", "deprotonation_enthalpy_ev": 16.436}

CC(=O)CN=CCCc1ccccc1

{"ion_formed": "CC(=O)[CH-]N=CCCc1ccccc1", "atom": "C", "deprotonation_enthalpy_ev": 15.265}
{"ion_formed": "[CH2-]C(=O)CN=CCCc1ccccc1", "atom": "C", "deprotonation_enthalpy_ev": 15.585}